Calculated bonds broken and formed (gas phase, 298.15 K, bond dissociation enthalpies in kcal/mol, from a machine-learned potential, ±0.7 kcal/mol)

CC#CC1C=CC(c2ccc(OC)cc2)C=C1 + O (water) → CC#CO + COc1ccc(C2C=CCC=C2)cc1: ΔH 20.5 kcal/mol
  broken: C-C in CC#CC1C=CC(c2ccc(OC)cc2)C=C1 98.3, O-H in O (water) 118.6
  formed: C-O in CC#CO 120.5, C-H in COc1ccc(C2C=CCC=C2)cc1 75.9